# Calculated reaction enthalpies from bond strengths (gas phase, 298.15 K, bond dissociation enthalpies in kJ/mol, from a machine-learned potential, ±1.9 kJ/mol)

COC(O)CC#N + C → COC(CC#N)OC + [H][H]
Broken: O-H in COC(O)CC#N 453, C-H in C 438
Formed: O-C in COC(CC#N)OC 353, H-H in [H][H] 435
ΔH = 891 - 788 = 103 kJ/mol